Computed positions (Å), relaxed positions (Å), forces (eV/Å, ±0.009) and work on the way back, half of force times distance (eV), distorted molecules. Atoms in the order of the SMILES, hydrogens last

## CCC/C=C/CP(=O)(OC)OC

29
positions, relaxed positions, forces, work
C 0.766 -3.500 2.796 0.766 -3.500 2.796 -0.033 0.016 0.020 0.000
C 0.584 -2.608 1.577 0.584 -2.608 1.577 0.017 0.018 -0.012 0.000
C 1.681 -1.559 1.478 1.681 -1.559 1.478 -0.012 -0.017 0.022 0.000
C 1.587 -0.627 0.308 1.587 -0.627 0.308 -0.003 -0.020 0.032 0.000
C 0.645 -0.649 -0.635 0.645 -0.649 -0.635 0.110 0.083 -0.021 0.000
C 0.590 0.334 -1.767 0.590 0.334 -1.767 1.921 1.354 -0.030 0.000
P -0.857 1.382 -1.620 -0.857 1.382 -1.620 0.105 0.101 -0.021 0.000
O -2.142 0.681 -1.614 -2.142 0.681 -1.614 0.004 -0.016 0.006 0.000
O -0.612 2.405 -2.798 -0.612 2.405 -2.798 -0.020 -0.014 0.008 0.000
C -1.631 3.377 -3.068 -1.631 3.377 -3.068 -0.013 -0.009 0.021 0.000
O -0.624 2.291 -0.338 -0.624 2.291 -0.338 -0.023 -0.014 0.019 0.000
C -1.272 1.955 0.896 -1.272 1.955 0.896 0.027 -0.003 -0.010 0.000
H 0.756 -2.912 3.714 0.756 -2.912 3.714 0.000 -0.008 -0.014 0.000
H 1.716 -4.031 2.752 1.716 -4.031 2.752 0.025 -0.011 -0.001 0.000
H -0.028 -4.242 2.867 -0.028 -4.242 2.867 0.003 -0.003 0.000 0.000
H -0.389 -2.115 1.621 -0.389 -2.115 1.621 0.002 -0.003 0.003 0.000
H 0.583 -3.219 0.671 0.583 -3.219 0.671 -0.003 0.000 -0.001 0.000
H 1.689 -0.962 2.398 1.689 -0.962 2.398 0.001 -0.001 -0.010 0.000
H 2.656 -2.056 1.453 2.656 -2.056 1.453 -0.006 0.003 -0.005 0.000
H 2.363 0.130 0.241 2.363 0.130 0.241 -0.004 0.000 -0.009 0.000
H -0.151 -1.383 -0.602 -0.151 -1.383 -0.602 -0.015 0.003 -0.014 0.000
H 1.564 1.031 -1.787 1.476 0.968 -1.786 -2.154 -1.523 0.038 0.143
H 0.508 -0.174 -2.730 0.508 -0.174 -2.730 0.081 0.049 -0.001 0.000
H -1.688 4.092 -2.249 -1.688 4.092 -2.249 0.003 0.000 -0.006 0.000
H -1.340 3.884 -3.981 -1.340 3.884 -3.981 0.001 0.000 -0.008 0.000
H -2.592 2.885 -3.200 -2.592 2.885 -3.200 0.004 0.004 -0.006 0.000
H -0.687 1.205 1.426 -0.687 1.205 1.426 -0.012 0.014 -0.009 0.000
H -2.272 1.577 0.704 -2.272 1.577 0.704 -0.007 -0.009 0.001 0.000
H -1.318 2.868 1.481 -1.318 2.868 1.481 0.001 0.005 0.007 0.000

Sum of the work: 0.143 eV. Energy above the relaxed shape: 0.159 eV

## CP(C)C(=O)CCC(=O)c1ccccc1

30
positions, relaxed positions, forces, work
C 2.341 -2.007 3.088 2.341 -2.007 3.088 -3.638 0.553 0.063 0.000
P 2.870 -2.190 1.348 2.870 -2.190 1.348 -0.278 0.007 0.160 0.000
C 1.599 -3.361 0.713 1.599 -3.361 0.713 0.061 -0.022 -0.045 0.000
C 2.186 -0.592 0.704 2.186 -0.592 0.704 0.019 0.095 -0.023 0.000
O 2.005 0.356 1.441 2.005 0.356 1.441 0.013 -0.043 -0.033 0.000
C 1.987 -0.460 -0.797 1.987 -0.460 -0.797 0.010 0.003 0.016 0.000
C 0.973 0.618 -1.123 0.973 0.618 -1.123 -0.014 -0.002 -0.029 0.000
C -0.412 0.228 -0.650 -0.412 0.228 -0.650 -0.017 0.007 0.001 0.000
O -0.607 -0.852 -0.125 -0.607 -0.852 -0.125 0.010 -0.011 0.004 0.000
C -1.533 1.192 -0.846 -1.533 1.192 -0.846 0.009 0.013 -0.004 0.000
C -1.342 2.440 -1.441 -1.342 2.440 -1.441 0.056 -0.017 -0.003 0.000
C -2.414 3.309 -1.605 -2.414 3.309 -1.605 -0.010 0.044 -0.023 0.000
C -3.682 2.936 -1.176 -3.682 2.936 -1.176 -0.027 -0.002 0.010 0.000
C -3.878 1.692 -0.580 -3.878 1.692 -0.580 -0.018 -0.011 0.000 0.000
C -2.810 0.824 -0.417 -2.810 0.824 -0.417 -0.003 -0.003 0.005 0.000
H 0.948 -1.771 3.187 1.270 -1.826 3.164 4.374 -0.735 -0.238 0.727
H 2.602 -2.912 3.635 2.602 -2.912 3.635 -0.277 0.020 0.029 0.000
H 2.871 -1.166 3.529 2.871 -1.166 3.529 -0.272 0.106 0.049 0.000
H 1.785 -3.587 -0.335 1.785 -3.587 -0.335 0.004 -0.008 -0.009 0.000
H 1.703 -4.290 1.273 1.703 -4.290 1.273 -0.002 0.002 0.007 0.000
H 0.588 -2.975 0.825 0.588 -2.975 0.825 0.005 0.035 0.030 0.000
H 2.961 -0.205 -1.221 2.961 -0.205 -1.221 -0.008 -0.004 0.005 0.000
H 1.689 -1.419 -1.218 1.689 -1.419 -1.218 -0.003 -0.009 -0.008 0.000
H 1.252 1.554 -0.639 1.252 1.554 -0.639 0.006 0.009 0.002 0.000
H 0.935 0.808 -2.198 0.935 0.808 -2.198 0.003 -0.007 0.018 0.000
H -0.359 2.742 -1.774 -0.359 2.742 -1.774 -0.020 -0.005 0.007 0.000
H -2.260 4.275 -2.065 -2.260 4.275 -2.065 0.001 -0.017 0.009 0.000
H -4.515 3.612 -1.304 -4.515 3.612 -1.304 0.007 -0.006 0.003 0.000
H -4.865 1.403 -0.245 -4.865 1.403 -0.245 0.009 0.006 -0.004 0.000
H -2.940 -0.145 0.043 -2.940 -0.145 0.043 0.002 0.004 -0.002 0.000

Sum of the work: 0.727 eV. Energy above the relaxed shape: 0.989 eV

## COP(OC)OCNC(C)=O

23
positions, relaxed positions, forces, work
C -0.037 2.315 0.937 -0.095 2.393 0.923 -4.791 6.080 -1.397 0.386
O -0.803 1.739 -0.160 -0.829 1.770 -0.136 1.085 0.396 0.560 -0.001
P -1.831 0.570 0.231 -1.854 0.580 0.281 0.393 0.358 4.282 0.104
O -2.402 0.337 -1.164 -2.424 0.306 -1.216 -0.364 -1.736 -3.012 0.109
C -3.226 1.267 -1.719 -3.296 1.297 -1.755 -3.599 1.866 -1.686 0.184
O -0.901 -0.741 0.379 -0.904 -0.718 0.386 0.190 0.318 -0.799 0.001
C 0.036 -1.003 -0.692 0.052 -1.028 -0.636 1.575 0.075 3.361 0.106
N 1.072 -1.845 -0.113 1.101 -1.814 -0.079 0.204 -0.462 -0.034 -0.005
C 2.115 -1.303 0.563 2.137 -1.226 0.594 0.649 3.371 -0.347 0.132
C 3.110 -2.140 1.239 3.099 -2.176 1.262 0.643 -3.448 -0.620 0.051
O 2.339 -0.074 0.608 2.295 -0.021 0.619 -0.956 -1.341 -0.432 -0.017
H 0.142 3.503 0.548 0.129 3.407 0.605 -0.253 -3.255 1.162 0.191
H 0.844 1.881 1.061 0.828 1.845 1.099 3.571 -2.157 0.616 0.022
H -0.684 2.446 1.872 -0.689 2.427 1.839 0.995 -0.612 -1.194 0.023
H -3.810 0.896 -2.614 -3.795 0.852 -2.610 1.100 -0.270 0.864 0.016
H -2.720 2.167 -2.084 -2.727 2.169 -2.072 0.224 -0.188 0.386 0.001
H -4.097 1.591 -1.059 -4.043 1.601 -1.020 1.346 -0.313 -0.177 0.031
H 0.465 -0.096 -1.074 0.474 -0.109 -1.033 0.292 0.315 0.083 0.001
H -0.445 -1.516 -1.417 -0.448 -1.591 -1.419 -1.475 -1.656 -2.316 0.067
H 0.914 -2.834 0.100 0.925 -2.789 0.084 -0.313 0.806 -0.467 0.020
H 2.729 -3.250 1.292 2.740 -3.202 1.283 1.035 1.869 0.009 0.051
H 3.237 -1.759 2.235 3.279 -1.830 2.276 0.147 0.058 0.380 0.009
H 4.123 -2.101 0.693 4.043 -2.142 0.723 -1.698 -0.074 0.780 0.081

Sum of the work: 1.563 eV. Energy above the relaxed shape: 1.582 eV

## C=CC[C@H](C=C)O/C=C\c1ccc(N)cc1

33
positions, relaxed positions, forces, work
C -1.398 0.601 3.991 -1.394 0.623 3.980 0.054 -0.262 -1.334 0.005
C -1.042 0.812 2.713 -1.052 0.816 2.707 -0.346 -0.816 -0.188 0.001
C -0.331 2.036 2.203 -0.348 2.040 2.210 -0.980 0.872 0.574 0.012
C 0.985 1.761 1.540 0.985 1.717 1.547 -0.009 -2.525 0.412 0.057
C 1.709 2.955 1.135 1.705 2.953 1.109 -2.209 0.615 -2.135 0.032
C 2.867 3.315 1.578 2.887 3.326 1.595 2.286 -1.226 2.502 0.037
O 0.671 0.899 0.409 0.668 0.887 0.422 0.370 0.183 -0.237 -0.003
C 1.756 0.290 -0.182 1.741 0.296 -0.172 -1.111 -0.245 -0.293 0.006
C 1.636 -0.678 -1.118 1.633 -0.668 -1.095 0.843 0.540 0.720 0.010
C 0.438 -1.300 -1.647 0.435 -1.302 -1.640 1.073 0.030 0.094 -0.001
C 0.602 -2.347 -2.540 0.593 -2.366 -2.536 1.210 -1.144 -0.790 0.004
C -0.456 -3.014 -3.103 -0.493 -3.030 -3.084 -1.792 0.614 0.970 0.037
C -1.794 -2.642 -2.735 -1.792 -2.645 -2.754 1.939 -0.674 -1.254 0.015
N -2.867 -3.341 -3.275 -2.894 -3.348 -3.252 -0.865 0.456 0.483 0.016
C -1.929 -1.582 -1.867 -1.965 -1.583 -1.866 -1.894 -0.335 -0.056 0.034
C -0.841 -0.948 -1.320 -0.876 -0.922 -1.320 -1.136 1.636 0.960 0.041
H -1.216 1.333 4.725 -1.182 1.367 4.738 0.258 0.706 0.843 0.022
H -1.911 -0.298 4.290 -1.897 -0.280 4.296 -0.043 -0.083 -0.016 -0.001
H -1.304 0.027 1.972 -1.274 0.053 1.970 0.341 0.636 0.442 0.013
H -0.972 2.565 1.472 -0.964 2.560 1.471 0.187 -0.199 0.250 0.001
H -0.168 2.740 3.050 -0.165 2.730 3.035 -0.035 -0.411 -0.509 0.006
H 1.560 1.110 2.230 1.612 1.148 2.241 0.135 0.579 -0.175 0.014
H 1.183 3.554 0.351 1.199 3.553 0.362 0.469 -0.392 0.749 0.008
H 3.407 2.689 2.355 3.399 2.725 2.335 -0.712 0.819 -1.041 0.028
H 3.322 4.215 1.308 3.369 4.238 1.275 0.673 1.149 -0.488 0.037
H 2.707 0.652 0.135 2.711 0.665 0.138 0.572 0.157 0.151 0.002
H 2.601 -1.063 -1.472 2.577 -1.032 -1.480 -0.504 0.160 0.060 0.008
H 1.625 -2.702 -2.791 1.594 -2.680 -2.806 -0.765 0.448 0.179 0.015
H -0.339 -3.842 -3.754 -0.334 -3.856 -3.766 0.322 -0.560 -0.539 0.008
H -2.727 -3.796 -4.155 -2.725 -3.804 -4.133 0.297 -0.037 -0.180 -0.002
H -3.728 -2.805 -3.286 -3.744 -2.811 -3.281 0.241 -0.254 0.030 -0.001
H -2.971 -1.292 -1.635 -2.968 -1.270 -1.601 0.769 0.101 0.130 0.004
H -1.051 -0.098 -0.656 -1.041 -0.100 -0.641 0.363 -0.537 -0.314 0.000

Sum of the work: 0.465 eV. Energy above the relaxed shape: 0.464 eV